Table of single atoms of Si, Si22, calculated:

Start (Å):
Si (-4.63, -3.16, 0.01); Si (-2.54, -3.15, 0.02); Si (-0.22, -3.19, 0.06); Si (2.04, -3.05, 0.04); Si (4.17, -3.04, -0.00); Si (4.71, -1.32, 0.04); Si (4.75, 0.90, 0.05); Si (4.73, 3.19, -0.02); Si (2.50, 3.24, -0.01); Si (0.30, 3.27, -0.16); Si (-2.13, 3.15, -0.03); Si (-4.24, 3.19, 0.03); Si (-4.77, 1.32, -0.02); Si (-4.77, -0.98, -0.07); Si (-4.71, -3.12, -2.29); Si (-4.67, -3.24, -4.74); Si (-4.70, 3.18, -2.35); Si (-4.67, 3.10, -4.74); Si (4.65, -3.14, -2.36); Si (4.69, -3.21, -4.73); Si (4.69, 3.21, -2.35); Si (4.77, 3.20, -4.72)

Relaxed: Si22
Energy released: 28.3 eV, ±2%